# Reaction enthalpies from bond strengths (calculated, isolated molecules, 298.15 K, bond dissociation enthalpies in kJ/mol, machine-learned potential, ±2 kJ/mol)

CC(=O)NC1CNC(=O)C1 + hydrogen sulfide (S) -> CC(=O)S + NC1CNC(=O)C1: ΔH 55 kJ/mol
  broken: C-N in CC(=O)NC1CNC(=O)C1 405, S-H in hydrogen sulfide (S) 380
  formed: C-S in CC(=O)S 310, N-H in NC1CNC(=O)C1 420